## Calculated heats of reaction (gas phase, 298.15 K, machine-learned potential, ±0.03 eV)

reaction: type, ΔH (eV), ΔG (eV)
CCC(O)C(=O)OCC1CC1 + [H][H] ⇌ CCCCOC(=O)C(O)CC: opening of the three-membered ring with hydrogen, -1.544, -1.212
CCC(O)C(=O)OCC1CC1 + C ⇌ CC + CC(O)C(=O)OCC1CC1: exchange of groups with methane, 0.145, 0.092
CCC(O)C(=O)OCC1CC1 + O ⇌ CCC(O)C(=O)O + OCC1CC1: hydrolysis of the C(=O)-O bond, 0.223, 0.142
CCC(O)C(=O)OCC1CC1 ⇌ CCC(=O)C(=O)OCC1CC1 + [H][H]: loss of hydrogen from the alcohol, 0.953, 0.535
CCC(O)C(=O)OCCN + ClCl ⇌ CCC(O)C(=O)OCC(N)Cl + Cl: chlorination of a saturated carbon, -1.498, -1.467
CCC(O)C(=O)OCCN ⇌ CC=CC(=O)OCCN + O: loss of water, 0.373, -0.147
CCC(O)C(=O)OCCN ⇌ CCC(=O)C(=O)OCCN + [H][H]: loss of hydrogen from the alcohol, 0.902, 0.485
CCC(O)C(=O)OCCN + O ⇌ CCC(O)C(=O)O + NCCO: hydrolysis of the C(=O)-O bond, 0.135, 0.070
CCC(O)C(=O)OCCc1ccccc1 + ClCl ⇌ CCC(O)C(=O)OCCc1ccc(Cl)cc1 + Cl: chlorination of the aromatic ring, -1.222, -1.214
CCC(O)C(=O)OCCc1ccccc1 + O[N+](=O)[O-] ⇌ CCC(O)C(=O)OCCc1cccc([N+](=O)[O-])c1 + O: nitration of the aromatic ring with nitric acid, -1.259, -1.207
CCC(O)C(=O)OCCc1ccccc1 + O[N+](=O)[O-] ⇌ CCC(O)C(=O)OCCc1ccccc1[N+](=O)[O-] + O: nitration of the aromatic ring with nitric acid, -1.176, -1.090
CCC(O)C(=O)OCCc1ccccc1 + ClCl ⇌ CCC(O)C(=O)OCC(Cl)c1ccccc1 + Cl: chlorination of a saturated carbon, -1.219, -1.195
CCC(O)C(=O)OCF + O ⇌ CCC(O)C(=O)O + OCF: hydrolysis of the C(=O)-O bond, -0.009, -0.062
CCC(O)C(=O)OCF + ClCl ⇌ O=C(OCF)C(O)CCCl + Cl: chlorination of a saturated carbon, -1.234, -1.207
CCC(O)C(=O)OCF ⇌ CCC(=O)C(=O)OCF + [H][H]: loss of hydrogen from the alcohol, 0.949, 0.552
CCC(O)C(=O)OCF + ClCl ⇌ CCC(O)(Cl)C(=O)OCF + Cl: chlorination of a saturated carbon, -1.376, -1.336
CCC(O)C(=O)OCN(C)C + ClCl ⇌ CCC(O)(Cl)C(=O)OCN(C)C + Cl: chlorination of a saturated carbon, -1.413, -1.378
CCC(O)C(=O)OCN(C)C + O ⇌ CCC(O)C(=O)O + CN(C)CO: hydrolysis of the C(=O)-O bond, 0.226, 0.152
CCC(O)C(=O)OCN(C)C + ClCl ⇌ CN(C)COC(=O)C(O)CCCl + Cl: chlorination of a saturated carbon, -1.248, -1.206
CCC(O)C(=O)OCN(C)C ⇌ CCC(=O)C(=O)OCN(C)C + [H][H]: loss of hydrogen from the alcohol, 0.931, 0.517
CCC(O)C(=O)OCNC(C)=O ⇌ CC=CC(=O)OCNC(C)=O + O: loss of water, 0.351, -0.150
CCC(O)C(=O)OCNC(C)=O + ClCl ⇌ CC(=O)NCOC(=O)C(O)CCCl + Cl: chlorination of a saturated carbon, -1.122, -1.094
CCC(O)C(=O)OCNC(C)=O + ClCl ⇌ CCC(O)C(=O)OC(Cl)NC(C)=O + Cl: chlorination of a saturated carbon, -1.156, -1.132
CCC(O)C(=O)OCNC(C)=O + O ⇌ CC(=O)NCO + CCC(O)C(=O)O: hydrolysis of the C(=O)-O bond, 0.120, 0.047